# Conformers, computed (isolated molecules, atoms numbered as in the SMILES, hydrogens last, ±0.4 kJ/mol)

## CNC(=O)NCC(=O)O

| conformer | shape | relative energy (kJ/mol) |
| --- | --- | --- |
| 1 | C1-N2-C3-O4 -11°; N2-C3-N5-C6 169°; C3-N5-C6-C7 -154°; N5-C6-C7-O8 6°; C6-C7-O9-H17 -179° | 0.0 |
| 2 | C1-N2-C3-O4 -12°; N2-C3-N5-C6 167°; C3-N5-C6-C7 81°; N5-C6-C7-O8 123°; C6-C7-O9-H17 0°; hydrogen bond O9-H···O4 1.74 Å | 1.4 |
| 3 | C1-N2-C3-O4 175°; N2-C3-N5-C6 179°; C3-N5-C6-C7 75°; N5-C6-C7-O8 122°; C6-C7-O9-H17 0°; hydrogen bond O9-H···O4 1.73 Å | 1.6 |
| 4 | C1-N2-C3-O4 8°; N2-C3-N5-C6 165°; C3-N5-C6-C7 -83°; N5-C6-C7-O8 -7°; C6-C7-O9-H17 179° | 2.7 |

## CNC(=O)NCO

| conformer | shape | relative energy (kJ/mol) |
| --- | --- | --- |
| 1 | C1-N2-C3-O4 8°; N2-C3-N5-C6 -172°; C3-N5-C6-O7 63°; N5-C6-O7-H15 -68°; hydrogen bond O7-H···O4 2.26 Å | 0.0 |
| 2 | C1-N2-C3-O4 170°; N2-C3-N5-C6 -171°; C3-N5-C6-O7 62°; N5-C6-O7-H15 -67°; hydrogen bond O7-H···O4 2.25 Å | 4.4 |
| 3 | C1-N2-C3-O4 -7°; N2-C3-N5-C6 21°; C3-N5-C6-O7 -76°; N5-C6-O7-H15 -55°; hydrogen bond N2-H···O7 2.19 Å | 7.4 |

## CNC(=O)NCl

| conformer | shape | relative energy (kJ/mol) |
| --- | --- | --- |
| 1 | C1-N2-C3-O4 -6°; N2-C3-N5-Cl6 29° | 0.0 |
| 2 | C1-N2-C3-O4 -10°; N2-C3-N5-Cl6 168° | 13.6 |
| 3 | C1-N2-C3-O4 160°; N2-C3-N5-Cl6 -54° | 16.2 |
| 4 | C1-N2-C3-O4 165°; N2-C3-N5-Cl6 -165° | 20.3 |

## CNC(=O)NF

| conformer | shape | relative energy (kJ/mol) |
| --- | --- | --- |
| 1 | C1-N2-C3-O4 2°; N2-C3-N5-F6 25° | 0.0 |
| 2 | C1-N2-C3-O4 163°; N2-C3-N5-F6 -45° | 17.3 |
| 3 | C1-N2-C3-O4 -7°; N2-C3-N5-F6 174° | 21.5 |
| 4 | C1-N2-C3-O4 -166°; N2-C3-N5-F6 167° | 29.5 |

## CNC(=O)N[Si](C)(C)C

| conformer | shape | relative energy (kJ/mol) |
| --- | --- | --- |
| 1 | C1-N2-C3-O4 10°; N2-C3-N5-Si6 -178°; C3-N5-Si6-C7 179° | 0.0 |
| 2 | C1-N2-C3-O4 170°; N2-C3-N5-Si6 -178°; C3-N5-Si6-C7 179° | 3.1 |
| 3 | C1-N2-C3-O4 -8°; N2-C3-N5-Si6 25°; C3-N5-Si6-C7 54° | 8.3 |
| 4 | C1-N2-C3-O4 -150°; N2-C3-N5-Si6 47°; C3-N5-Si6-C7 135° | 26.6 |

## CNC(=O)Nc1ccc(C#N)cc1

| conformer | shape | relative energy (kJ/mol) |
| --- | --- | --- |
| 1 | C1-N2-C3-O4 -8°; N2-C3-N5-C6 -179°; C3-N5-C6-C7 11° | 0.0 |
| 2 | C1-N2-C3-O4 178°; N2-C3-N5-C6 -180°; C3-N5-C6-C7 -179° | 3.9 |
| 3 | C1-N2-C3-O4 8°; N2-C3-N5-C6 -3°; C3-N5-C6-C7 145° | 5.0 |
| 4 | C1-N2-C3-O4 -150°; N2-C3-N5-C6 44°; C3-N5-C6-C7 -174° | 17.1 |